Bonds broken and formed (calculated, gas phase, 298.15 K, bond dissociation enthalpies in kcal/mol, from a machine-learned potential, ±0.5 kcal/mol):

CCSc1cccnc1 + CCl → CCSC + Clc1cccnc1
Broken: S-C in CCSc1cccnc1 87.0, C-Cl in CCl 83.6
Formed: S-C in CCSC 73.2, C-Cl in Clc1cccnc1 96.4
ΔH = 170.6 - 169.6 = 1.0 kcal/mol